**Bond dissociation enthalpy by substituent, calculated (isolated molecules, 298.15 K, from a machine-learned potential, ±2 kJ/mol)**

substituent	molecule	product	bond dissociation enthalpy (kJ/mol)
tert-butyl	COC(CC(C)(C)C)(OC)c1ccc(C#N)cc1	C[O] + CO[C](CC(C)(C)C)c1ccc(C#N)cc1	314.4
methylthio	COC(CSC)(OC)c1ccc(C#N)cc1	C[O] + CO[C](CSC)c1ccc(C#N)cc1	321.4
trifluoromethyl	COC(CC(F)(F)F)(OC)c1ccc(C#N)cc1	C[O] + CO[C](CC(F)(F)F)c1ccc(C#N)cc1	323.2
H	COC(C)(OC)c1ccc(C#N)cc1	C[O] + CO[C](C)c1ccc(C#N)cc1	327.1
vinyl	C=CCC(OC)(OC)c1ccc(C#N)cc1	C=CC[C](OC)c1ccc(C#N)cc1 + C[O]	329.6
ethynyl	C#CCC(OC)(OC)c1ccc(C#N)cc1	C#CC[C](OC)c1ccc(C#N)cc1 + C[O]	334.5

substituent	molecule	product	bond dissociation enthalpy (kJ/mol)
carbamoyl	CC(C)c1ccc(C(N)=O)s1	CC(C)c1c[c]c(C(N)=O)s1 + [H]	477.8
phenyl	CC(C)c1ccc(-c2ccccc2)s1	CC(C)c1c[c]c(-c2ccccc2)s1 + [H]	480.4
acetyl	CC(=O)c1ccc(C(C)C)s1	CC(=O)c1[c]cc(C(C)C)s1 + [H]	481.0
isopropyl	CC(C)c1ccc(C(C)C)s1	CC(C)c1[c]cc(C(C)C)s1 + [H]	481.1
ethyl	CCc1ccc(C(C)C)s1	CCc1[c]cc(C(C)C)s1 + [H]	481.2
aminomethyl	CC(C)c1ccc(CN)s1	CC(C)c1c[c]c(CN)s1 + [H]	481.2
methyl	Cc1ccc(C(C)C)s1	Cc1[c]cc(C(C)C)s1 + [H]	481.4
hydroxymethyl	CC(C)c1ccc(CO)s1	CC(C)c1c[c]c(CO)s1 + [H]	481.8
cyclopropyl	CC(C)c1ccc(C2CC2)s1	CC(C)c1c[c]c(C2CC2)s1 + [H]	481.9
dimethylamino	CC(C)c1ccc(N(C)C)s1	CC(C)c1c[c]c(N(C)C)s1 + [H]	482.8
amino	CC(C)c1ccc(N)s1	CC(C)c1c[c]c(N)s1 + [H]	484.3
formyl	CC(C)c1ccc(C=O)s1	CC(C)c1c[c]c(C=O)s1 + [H]	484.3
hydroxy	CC(C)c1ccc(O)s1	CC(C)c1c[c]c(O)s1 + [H]	486.0
ethynyl	C#Cc1ccc(C(C)C)s1	C#Cc1[c]cc(C(C)C)s1 + [H]	486.5
methoxycarbonyl	COC(=O)c1ccc(C(C)C)s1	COC(=O)c1[c]cc(C(C)C)s1 + [H]	487.5
trifluoromethyl	CC(C)c1ccc(C(F)(F)F)s1	CC(C)c1c[c]c(C(F)(F)F)s1 + [H]	488.5
chloro	CC(C)c1ccc(Cl)s1	CC(C)c1c[c]c(Cl)s1 + [H]	489.0
methylsulfonyl	CC(C)c1ccc(S(C)(=O)=O)s1	CC(C)c1c[c]c(S(C)(=O)=O)s1 + [H]	490.1
fluoro	CC(C)c1ccc(F)s1	CC(C)c1c[c]c(F)s1 + [H]	491.9
nitro	CC(C)c1ccc([N+](=O)[O-])s1	CC(C)c1c[c]c([N+](=O)[O-])s1 + [H]	494.3

substituent	molecule	product	bond dissociation enthalpy (kJ/mol)
carbamoyl	NC(=O)c1cccc(NCBr)c1	NC(=O)c1[c]ccc(NCBr)c1 + [H]	468.9
dimethylamino	CN(C)c1cccc(NCBr)c1	CN(C)c1[c]ccc(NCBr)c1 + [H]	469.6
cyclopropyl	BrCNc1cccc(C2CC2)c1	BrCNc1cc[c]c(C2CC2)c1 + [H]	472.9
methylthio	CSc1cccc(NCBr)c1	CSc1[c]ccc(NCBr)c1 + [H]	473.5
methyl	Cc1cccc(NCBr)c1	Cc1[c]ccc(NCBr)c1 + [H]	475.1
benzyl	BrCNc1cccc(Cc2ccccc2)c1	BrCNc1cc[c]c(Cc2ccccc2)c1 + [H]	475.2
aminomethyl	NCc1cccc(NCBr)c1	NCc1[c]ccc(NCBr)c1 + [H]	475.2
ethyl	CCc1cccc(NCBr)c1	CCc1[c]ccc(NCBr)c1 + [H]	475.3
hydroxymethyl	OCc1cccc(NCBr)c1	OCc1[c]ccc(NCBr)c1 + [H]	475.7
mercapto	Sc1cccc(NCBr)c1	Sc1[c]ccc(NCBr)c1 + [H]	476.8
acetamido	CC(=O)Nc1cccc(NCBr)c1	CC(=O)Nc1[c]ccc(NCBr)c1 + [H]	477.0
amino	Nc1cccc(NCBr)c1	Nc1[c]ccc(NCBr)c1 + [H]	478.0
hydroxy	Oc1cccc(NCBr)c1	Oc1[c]ccc(NCBr)c1 + [H]	478.4
formyl	O=Cc1cccc(NCBr)c1	O=Cc1[c]ccc(NCBr)c1 + [H]	478.8
methoxycarbonyl	COC(=O)c1cccc(NCBr)c1	COC(=O)c1[c]ccc(NCBr)c1 + [H]	480.0
acetoxy	CC(=O)Oc1cccc(NCBr)c1	CC(=O)Oc1[c]ccc(NCBr)c1 + [H]	480.7
bromo	BrCNc1cccc(Br)c1	BrCNc1cc[c]c(Br)c1 + [H]	481.4
trifluoromethyl	FC(F)(F)c1cccc(NCBr)c1	FC(F)(F)c1[c]ccc(NCBr)c1 + [H]	482.1
fluoro	Fc1cccc(NCBr)c1	Fc1[c]ccc(NCBr)c1 + [H]	486.4
nitro	O=[N+]([O-])c1cccc(NCBr)c1	O=[N+]([O-])c1[c]ccc(NCBr)c1 + [H]	487.6